A distorted molecule: calculated positions (Å) and forces (kcal/mol/Å, ±0.2); atoms in the order of the SMILES, hydrogens last

## COC(=O)[C@H](C=O)Cc1ccc(N)cc1

Energy above the relaxed shape: 89.0 kcal/mol

C1: at (2.647, 1.299, -1.731); force (-23.4, -136.3, -68.5)
O2: at (1.281, 1.105, -2.184); force (22.3, 50.5, 61.2)
C3: at (0.506, 1.783, -1.258); force (27.8, -9.0, 71.3)
O4: at (0.867, 2.469, -0.222); force (-21.2, -66.6, -117.1)
C5: at (-0.866, 1.321, -1.539); force (-82.4, 63.3, 13.9)
C6: at (-1.779, 2.226, -0.654); force (53.5, -7.3, -51.3)
O7: at (-2.890, 2.000, -0.393); force (-94.9, -41.8, 24.4)
C8: at (-1.319, -0.152, -1.329); force (29.9, 15.3, -142.6)
C9: at (-0.835, -0.767, -0.141); force (106.7, -53.5, -72.9)
C10: at (0.454, -1.480, -0.224); force (-58.9, 27.3, 141.2)
C11: at (0.886, -1.941, 1.130); force (-71.4, 40.8, -139.1)
C12: at (0.037, -1.955, 2.181); force (86.5, -37.5, 84.3)
N13: at (0.527, -2.531, 3.424); force (-77.9, 23.3, 3.3)
C14: at (-1.082, -1.278, 2.143); force (-100.7, 36.2, 49.8)
C15: at (-1.486, -0.704, 0.983); force (-118.5, 38.0, 58.1)
H16: at (3.253, 0.773, -2.459); force (-0.4, -13.8, -5.2)
H17: at (2.941, 2.196, -1.882); force (34.7, 147.7, 0.4)
H18: at (2.831, 0.844, -0.825); force (1.6, -8.7, 50.3)
H19: at (-1.121, 1.717, -2.595); force (7.4, -21.6, 30.5)
H20: at (-1.459, 3.181, -0.420); force (38.1, 49.7, 12.7)
H21: at (-2.369, -0.309, -1.647); force (8.7, 14.0, 20.9)
H22: at (-0.781, -0.547, -2.306); force (-18.3, -5.6, 46.3)
H23: at (1.075, -1.323, -1.043); force (22.5, -7.7, -28.7)
H24: at (1.746, -2.416, 1.153); force (95.8, -48.8, 10.7)
H25: at (0.097, -2.042, 4.248); force (19.9, -19.3, -29.1)
H26: at (1.496, -2.577, 3.495); force (38.6, 1.4, 1.8)
H27: at (-1.791, -1.105, 3.008); force (29.1, -14.3, -18.0)
H28: at (-2.525, -0.194, 1.034); force (44.9, -15.6, -8.7)